# Dissociation curves (computed, isolated molecules, molecules kept rigid in the shapes that they have in contact, zero with the same shapes far apart, machine-learned potential, ±0.4 kJ/mol)

## FC(F)CCS and CNC(C)=O, S···O

| distance (Å) | interaction energy (kJ/mol) |
| --- | --- |
| 3.05 | -20.5 |
| 3.25 | -30.4 |
| 3.45 | -32.8 |
| 3.65 | -31.4 |
| 3.85 | -28.4 |
| 4.15 | -23.2 |
| 4.45 | -18.4 |
| 4.95 | -12.3 |
| 5.45 | -8.3 |
| 6.45 | -4.2 |
| 7.45 | -2.3 |
| 9.45 | -1.0 |

## O=C(O)/C=C/O and O=c1cccc[nH]1, H···O

| distance (Å) | interaction energy (kJ/mol) |
| --- | --- |
| 1.25 | -17.9 |
| 1.45 | -56.9 |
| 1.65 | -65.1 |
| 1.85 | -60.8 |
| 2.05 | -52.3 |
| 2.35 | -38.9 |
| 2.65 | -27.9 |
| 3.15 | -15.9 |
| 3.65 | -9.3 |
| 4.65 | -3.7 |
| 5.65 | -1.9 |
| 7.65 | -0.7 |

## SC1CC1 and O=c1cccc[nH]1, S···H

| distance (Å) | interaction energy (kJ/mol) |
| --- | --- |
| 2.10 | -15.8 |
| 2.30 | -26.3 |
| 2.50 | -28.8 |
| 2.70 | -27.4 |
| 2.90 | -24.4 |
| 3.20 | -19.1 |
| 3.50 | -14.4 |
| 4.00 | -8.8 |
| 4.50 | -5.4 |
| 5.50 | -2.4 |
| 6.50 | -1.1 |
| 8.50 | -0.4 |

## CN(C)/C=N/O and CF, C···C

| distance (Å) | interaction energy (kJ/mol) |
| --- | --- |
| 3.03 | -8.0 |
| 3.23 | -15.2 |
| 3.43 | -16.8 |
| 3.63 | -15.9 |
| 3.83 | -14.0 |
| 4.13 | -10.8 |
| 4.43 | -8.2 |
| 4.93 | -5.0 |
| 5.43 | -3.2 |
| 6.43 | -1.4 |
| 7.43 | -0.7 |
| 9.43 | -0.3 |

## CO[C@@H]1CCN1 and c1ccncc1, H···N

| distance (Å) | interaction energy (kJ/mol) |
| --- | --- |
| 1.77 | -9.8 |
| 1.97 | -20.9 |
| 2.17 | -23.3 |
| 2.37 | -22.0 |
| 2.57 | -19.3 |
| 2.87 | -14.9 |
| 3.17 | -11.2 |
| 3.67 | -6.9 |
| 4.17 | -4.4 |
| 5.17 | -2.0 |
| 6.17 | -1.1 |
| 8.17 | -0.5 |

## N/C=C/Cl and Cl, N···Cl

| distance (Å) | interaction energy (kJ/mol) |
| --- | --- |
| 2.79 | -10.1 |
| 2.99 | -24.2 |
| 3.19 | -27.3 |
| 3.39 | -25.6 |
| 3.59 | -22.1 |
| 3.89 | -16.5 |
| 4.19 | -11.8 |
| 4.69 | -6.8 |
| 5.19 | -4.0 |
| 6.19 | -1.6 |
| 7.19 | -0.7 |
| 9.19 | -0.2 |